Computed deprotonation enthalpies (gas phase, 298.15 K, machine-learned potential, ±0.5 kcal/mol)

O=C(CCCl)CB(O)O:

ion formed: atom, deprotonation enthalpy (kcal/mol)
O=C([CH-]B(O)O)CCCl: C, 338.2
O=C([CH-]CCl)CB(O)O: C, 341.9
O=C(CCCl)CB([O-])O: O, 344.3

CC#CC(C)=CCC(=O)O:

CC#CC(C)=CCC(=O)[O-]: O, 343.3
CC#CC(C)=C[CH-]C(=O)O: C, 349.7

CC(=O)c1ccc2cc(C(F)F)cnc2c1CCO:

[CH2-]C(=O)c1ccc2cc(C(F)F)cnc2c1CCO: C, 344.1

O=[N+]([O-])CN=CCBr:

O=[N+]([O-])[CH-]N=CCBr: C, 332.9

NC1CC([N+](=O)[O-])CCC1CO:

NC1C[C-]([N+](=O)[O-])CCC1CO: C, 350.9
NC1CC([N+](=O)[O-])CCC1C[O-]: O, 360.5
[NH-]C1CC([N+](=O)[O-])CCC1CO: N, 365.6

CC(=O)c1cccnc1S(C)(=O)=O:

[CH2-]C(=O)c1cccnc1S(C)(=O)=O: C, 350.0
[CH2-]S(=O)(=O)c1ncccc1C(C)=O: C, 356.9

CC(c1ccccn1)c1ccc(OC(F)(F)F)c2c1NCCCN2:

CC(c1ccccn1)c1ccc(OC(F)(F)F)c2c1[N-]CCCN2: N, 357.5
CC(c1ccccn1)c1ccc(OC(F)(F)F)c2c1NCCC[N-]2: N, 362.1

O=CC(CC1CC1)[N+](=O)[O-]:

O=C[C-](CC1CC1)[N+](=O)[O-]: C, 326.9

NC1CCCC(S)O1:

NC1CCCC([S-])O1: S, 347.2

CS(=O)(=O)COC(=O)CC1CC1:

CS(=O)(=O)COC(=O)[CH-]C1CC1: C, 351.2
[CH2-]S(=O)(=O)COC(=O)CC1CC1: C, 360.5
CS(=O)(=O)[CH-]OC(=O)CC1CC1: C, 362.7

C#CC=CCNC(C)=O:

C#CC=CC[N-]C(C)=O: N, 353.3
[C-]#CC=CCNC(C)=O: C, 361.0
C#CC=CCNC([CH2-])=O: C, 372.7